Distorted molecules, calculated positions (Å) and forces (eV/Å, ±0.009). Atoms in the order of the SMILES, hydrogens last

COCC(=O)/C=C\[C@H](O)C1CCC1

Energy above the relaxed shape: 9.26 eV

atom	x (Å)	y (Å)	z (Å)	Fx (eV/Å)	Fy (eV/Å)	Fz (eV/Å)
C1	2.80	1.14	-3.27	-9.16	-15.38	1.80
O2	3.45	-0.05	-2.49	-1.04	1.24	-1.98
C3	3.51	0.21	-1.14	2.04	-3.31	0.19
C4	2.33	0.02	-0.24	0.94	-0.24	-2.58
O5	2.44	0.50	0.84	-0.49	1.26	3.41
C6	1.25	-0.80	-0.70	-4.32	-0.89	0.73
C7	-0.13	-0.74	-0.18	8.28	-4.91	-6.31
C8	-0.57	0.20	0.73	4.83	2.31	1.75
O9	-0.06	-0.30	2.09	3.56	2.67	-2.81
C10	-1.89	0.04	0.59	-12.05	1.17	4.34
C11	-2.80	0.79	1.84	4.74	6.54	-0.81
C12	-3.66	-0.24	2.06	-6.74	-7.04	-3.36
C13	-2.74	-1.15	1.22	5.31	-3.07	3.46
H14	2.52	0.57	-4.06	0.42	0.07	-3.67
H15	1.71	1.13	-2.76	1.91	0.50	-0.76
H16	3.16	1.86	-2.96	7.08	13.19	3.49
H17	4.36	-0.48	-0.76	-1.56	0.04	-0.23
H18	4.08	1.04	-0.97	0.53	3.30	0.80
H19	1.51	-1.56	-1.45	-0.24	0.51	0.34
H20	-0.61	-1.66	-0.74	-0.30	2.14	1.75
H21	-0.25	1.33	0.36	-0.21	-2.49	1.51
H22	1.04	-0.04	1.92	-3.97	-0.97	0.77
H23	-2.48	0.32	-0.33	1.53	0.07	0.68
H24	-2.23	0.84	2.88	-0.36	0.85	-2.59
H25	-3.18	1.73	1.35	0.37	-0.45	1.60
H26	-4.12	-0.52	3.00	1.03	-0.11	0.31
H27	-4.59	-0.44	1.39	0.62	1.84	0.67
H28	-2.88	-1.96	0.48	-1.12	0.06	0.64
H29	-2.00	-1.67	2.17	-1.64	1.09	-3.14

C#CCC(=O)CC(=O)CCO

Energy above the relaxed shape: 3.31 eV

atom	x (Å)	y (Å)	z (Å)	Fx (eV/Å)	Fy (eV/Å)	Fz (eV/Å)
C1	1.74	1.28	-1.74	2.65	-0.54	0.55
C2	0.56	1.48	-1.80	0.22	-0.29	0.41
C3	-0.86	1.70	-1.75	1.28	5.44	-0.64
C4	-1.68	0.57	-1.64	-3.71	-6.46	1.42
O5	-2.85	0.46	-1.97	1.10	1.25	-0.13
C6	-1.07	-0.78	-0.95	-3.03	3.59	0.38
C7	-0.55	-0.39	0.33	0.53	1.78	7.91
O8	-0.89	0.61	1.16	1.19	-3.90	-4.92
C9	0.47	-1.42	1.02	1.57	3.64	-2.42
C10	0.91	-0.89	2.42	-4.45	-12.32	1.57
O11	1.54	0.15	2.55	4.86	8.21	-0.08
H12	2.84	1.08	-1.55	-2.21	0.45	-0.55
H13	-1.06	2.55	-0.94	0.04	-1.97	-1.48
H14	-1.14	2.16	-2.74	-0.02	-0.06	0.79
H15	-0.28	-1.09	-1.48	3.05	-1.35	-2.30
H16	-1.75	-1.64	-0.80	-0.31	0.70	-0.32
H17	0.18	-2.43	0.90	-0.88	-1.15	0.57
H18	1.37	-1.40	0.28	-1.01	0.26	1.26
H19	0.03	-0.97	3.13	0.35	0.00	-0.97
H20	1.57	-1.85	2.86	-1.19	2.20	-1.05
H21	0.98	0.86	2.24	-0.03	0.52	0.01

CC(=O)O[C@](N)(O)Cc1ccc(C#N)cc1

Energy above the relaxed shape: 1.09 eV

atom	x (Å)	y (Å)	z (Å)	Fx (eV/Å)	Fy (eV/Å)	Fz (eV/Å)
C1	0.67	2.23	2.54	0.00	0.01	0.03
C2	1.17	0.87	2.17	0.02	-0.02	-0.01
O3	2.34	0.55	2.16	-0.02	0.01	0.01
O4	0.17	0.04	1.87	0.00	0.01	0.00
C5	0.49	-1.35	1.44	0.02	0.00	0.00
N6	-0.72	-2.08	1.44	-0.03	0.00	0.03
O7	1.32	-1.94	2.36	0.03	0.02	0.00
C8	1.11	-1.28	0.04	0.00	-0.01	-0.01
C9	0.24	-0.61	-0.98	-0.53	-0.94	-0.20
C10	0.39	0.75	-1.25	-0.15	1.03	-0.43
C11	-0.43	1.40	-2.16	-0.61	-2.57	0.22
C12	-1.44	0.51	-2.80	1.37	14.16	-2.74
C13	-2.28	1.33	-3.76	0.56	-1.93	1.02
N14	-2.98	1.87	-4.52	0.15	0.17	0.08
C15	-1.58	-0.69	-2.58	-1.57	-9.15	1.14
C16	-0.74	-1.32	-1.67	0.99	-0.43	1.01
H17	0.00	2.15	3.39	0.01	0.00	-0.01
H18	0.09	2.64	1.71	0.00	0.01	-0.01
H19	1.50	2.88	2.77	-0.01	0.00	0.00
H20	-1.04	-2.19	2.39	0.01	0.00	-0.02
H21	-1.43	-1.60	0.90	0.01	0.00	-0.01
H22	2.10	-1.37	2.42	-0.03	-0.02	0.00
H23	1.30	-2.32	-0.24	0.00	0.01	0.01
H24	2.07	-0.77	0.12	-0.01	-0.01	-0.01
H25	1.17	1.31	-0.75	0.03	-0.01	0.04
H26	-0.31	2.45	-2.37	-0.32	-0.13	-0.25
H27	-2.34	-1.25	-3.11	0.02	-0.20	0.08
H28	-0.86	-2.38	-1.48	0.04	0.00	0.03